Molecules relaxed and distorted, calculated positions (pm). Atoms in the order of the SMILES, hydrogens last

**[N-]=[N+]=N/C=C/[C@@H]1CO1**

563 zJ higher:
| atom | x (pm) | y (pm) | z (pm) |
| --- | --- | --- | --- |
| N1 | 23.7 | -383.6 | 228.6 |
| N2 | 0.8 | -284.1 | 195.4 |
| N3 | -41.5 | -162.9 | 172.3 |
| C4 | -7.2 | -104.6 | 63.9 |
| C5 | -20.9 | 3.3 | 29.8 |
| C6 | 7.0 | 82.8 | -102.0 |
| C7 | 20.4 | 215.2 | -122.0 |
| O8 | -94.2 | 148.5 | -171.4 |
| H9 | 55.4 | -167.5 | -13.0 |
| H10 | -97.6 | 70.0 | 86.4 |
| H11 | 66.8 | 15.9 | -158.7 |
| H12 | 95.2 | 263.6 | -195.8 |
| H13 | -5.3 | 289.4 | -39.3 |

Relaxed:
| atom | x (pm) | y (pm) | z (pm) |
| --- | --- | --- | --- |
| N1 | 20.4 | -382.0 | 237.7 |
| N2 | -7.0 | -277.1 | 204.8 |
| N3 | -44.3 | -161.5 | 181.9 |
| C4 | -0.4 | -107.3 | 59.3 |
| C5 | -35.2 | 16.3 | 23.2 |
| C6 | 10.8 | 75.7 | -102.9 |
| C7 | 20.4 | 220.9 | -119.4 |
| O8 | -87.7 | 148.6 | -177.9 |
| H9 | 62.8 | -169.6 | -3.1 |
| H10 | -99.7 | 75.5 | 86.9 |
| H11 | 75.2 | 13.6 | -164.2 |
| H12 | 91.7 | 261.8 | -189.8 |
| H13 | -7.0 | 285.1 | -36.6 |

**NC(=O)/C=[O+]\[O-]**

Relaxed:
| atom | x (pm) | y (pm) | z (pm) |
| --- | --- | --- | --- |
| N1 | 77.8 | 37.9 | -93.4 |
| C2 | 19.4 | -70.0 | -39.6 |
| O3 | 30.0 | -185.4 | -77.5 |
| C4 | -67.8 | -46.4 | 79.1 |
| O5 | -95.8 | 63.1 | 137.3 |
| O6 | -44.5 | 180.4 | 94.0 |
| H7 | 59.1 | 127.8 | -50.6 |
| H8 | 137.2 | 25.0 | -173.3 |
| H9 | -115.6 | -132.1 | 124.2 |

260 zJ higher:
| atom | x (pm) | y (pm) | z (pm) |
| --- | --- | --- | --- |
| N1 | 84.5 | 42.5 | -95.8 |
| C2 | 22.3 | -60.6 | -33.1 |
| O3 | 37.2 | -190.5 | -71.2 |
| C4 | -81.0 | -52.9 | 79.0 |
| O5 | -88.2 | 57.4 | 132.6 |
| O6 | -35.3 | 185.6 | 100.3 |
| H7 | 65.5 | 124.5 | -42.0 |
| H8 | 138.8 | 25.4 | -168.4 |
| H9 | -115.1 | -134.9 | 133.3 |

**C[S@@](=O)[C@@H]1C(=O)OC[C@H]1c1ccccc1**

Relaxed:
| atom | x (pm) | y (pm) | z (pm) |
| --- | --- | --- | --- |
| C1 | 232.8 | 117.2 | -299.4 |
| S2 | 161.6 | 186.4 | -150.4 |
| O3 | 65.2 | 291.1 | -192.0 |
| C4 | 62.5 | 42.3 | -97.2 |
| C5 | -35.0 | -2.7 | -204.5 |
| O6 | -10.5 | -69.0 | -301.1 |
| O7 | -158.2 | 42.3 | -175.4 |
| C8 | -156.9 | 122.5 | -55.6 |
| C9 | -28.0 | 85.7 | 19.0 |
| C10 | -44.2 | -24.8 | 120.5 |
| C11 | 28.1 | -19.7 | 239.6 |
| C12 | 18.1 | -122.1 | 333.2 |
| C13 | -64.3 | -231.2 | 308.5 |
| C14 | -136.8 | -237.1 | 190.0 |
| C15 | -126.9 | -134.7 | 96.4 |
| H16 | 153.8 | 91.1 | -369.3 |
| H17 | 296.5 | 195.4 | -340.0 |
| H18 | 292.1 | 29.7 | -273.6 |
| H19 | 132.6 | -37.3 | -72.4 |
| H20 | -156.9 | 227.0 | -85.3 |
| H21 | -246.6 | 97.8 | 0.4 |
| H22 | 12.2 | 174.0 | 68.9 |
| H23 | 92.1 | 65.3 | 259.3 |
| H24 | 74.4 | -116.1 | 425.3 |
| H25 | -72.4 | -310.7 | 381.2 |
| H26 | -201.3 | -321.5 | 170.1 |
| H27 | -184.0 | -140.8 | 4.7 |

348 zJ higher:
| atom | x (pm) | y (pm) | z (pm) |
| --- | --- | --- | --- |
| C1 | 226.4 | 115.9 | -299.5 |
| S2 | 159.8 | 192.1 | -153.5 |
| O3 | 64.3 | 284.9 | -192.2 |
| C4 | 60.6 | 37.2 | -93.4 |
| C5 | -34.4 | 2.1 | -204.0 |
| O6 | -13.9 | -63.2 | -300.8 |
| O7 | -154.1 | 43.0 | -181.5 |
| C8 | -151.3 | 124.1 | -58.7 |
| C9 | -32.8 | 88.2 | 17.6 |
| C10 | -48.2 | -29.5 | 121.4 |
| C11 | 29.3 | -18.7 | 236.9 |
| C12 | 18.6 | -124.9 | 336.8 |
| C13 | -57.3 | -231.6 | 310.3 |
| C14 | -137.2 | -245.1 | 190.9 |
| C15 | -131.1 | -124.9 | 97.8 |
| H16 | 157.8 | 91.9 | -368.2 |
| H17 | 294.7 | 192.1 | -338.6 |
| H18 | 290.2 | 31.5 | -276.9 |
| H19 | 130.6 | -34.6 | -71.0 |
| H20 | -154.1 | 226.7 | -90.1 |
| H21 | -241.6 | 100.5 | 3.3 |
| H22 | 14.0 | 171.4 | 76.1 |
| H23 | 85.4 | 72.7 | 261.3 |
| H24 | 70.5 | -110.0 | 430.6 |
| H25 | -74.4 | -318.0 | 383.4 |
| H26 | -206.0 | -318.8 | 171.9 |
| H27 | -181.9 | -141.8 | 8.8 |

**CC(=O)CNC(=O)NCC#N**

303 zJ higher:
| atom | x (pm) | y (pm) | z (pm) |
| --- | --- | --- | --- |
| C1 | -35.2 | 323.9 | -209.4 |
| C2 | -13.9 | 193.9 | -167.0 |
| O3 | 27.2 | 102.3 | -272.3 |
| C4 | -24.2 | 130.5 | -42.2 |
| N5 | 16.6 | -6.8 | -32.7 |
| C6 | -22.6 | -80.6 | 74.7 |
| O7 | -79.0 | -32.9 | 171.4 |
| N8 | 5.6 | -216.1 | 64.1 |
| C9 | -3.8 | -294.6 | 185.0 |
| C10 | 118.9 | -289.7 | 266.4 |
| N11 | 217.6 | -286.8 | 326.5 |
| H12 | -135.6 | 349.0 | -175.1 |
| H13 | -25.5 | 345.8 | -315.2 |
| H14 | 34.7 | 385.1 | -152.5 |
| H15 | 33.9 | 194.4 | 24.6 |
| H16 | -128.9 | 143.3 | -13.2 |
| H17 | 37.1 | -50.9 | -121.1 |
| H18 | 80.6 | -240.7 | 1.8 |
| H19 | -86.3 | -255.4 | 243.7 |
| H20 | -24.5 | -398.5 | 160.0 |

Relaxed:
| atom | x (pm) | y (pm) | z (pm) |
| --- | --- | --- | --- |
| C1 | -35.2 | 323.9 | -209.4 |
| C2 | -7.1 | 178.6 | -184.6 |
| O3 | 27.2 | 102.3 | -272.3 |
| C4 | -24.2 | 130.5 | -42.2 |
| N5 | 16.6 | -6.8 | -32.7 |
| C6 | -22.6 | -80.6 | 74.7 |
| O7 | -79.0 | -32.9 | 171.4 |
| N8 | 5.6 | -216.1 | 64.1 |
| C9 | -3.8 | -294.6 | 185.0 |
| C10 | 118.9 | -289.7 | 266.4 |
| N11 | 217.6 | -286.8 | 326.5 |
| H12 | -135.6 | 349.0 | -175.1 |
| H13 | -25.5 | 345.8 | -315.2 |
| H14 | 34.7 | 385.1 | -152.5 |
| H15 | 33.9 | 194.4 | 24.6 |
| H16 | -128.9 | 143.3 | -13.2 |
| H17 | 37.1 | -50.9 | -121.1 |
| H18 | 80.6 | -240.7 | 1.8 |
| H19 | -86.3 | -255.4 | 243.7 |
| H20 | -24.5 | -398.5 | 160.0 |

**C=C[C@@H](N/C=C/c1ccc(Cl)cc1)C(F)(F)F**

60 zJ higher:
| atom | x (pm) | y (pm) | z (pm) |
| --- | --- | --- | --- |
| C1 | 276.2 | -139.9 | 69.1 |
| C2 | 272.3 | -133.1 | -63.6 |
| C3 | 220.1 | -13.8 | -140.2 |
| N4 | 175.5 | 97.8 | -61.9 |
| C5 | 52.0 | 97.0 | 0.3 |
| C6 | -41.1 | 0.6 | -7.7 |
| C7 | -174.4 | 11.2 | 51.7 |
| C8 | -241.0 | 124.8 | 81.2 |
| C9 | -361.5 | 140.4 | 137.5 |
| C10 | -428.1 | 22.7 | 168.8 |
| Cl11 | -585.6 | 30.0 | 240.7 |
| C12 | -370.8 | -100.7 | 141.5 |
| C13 | -245.0 | -105.5 | 83.2 |
| C14 | 325.8 | 36.9 | -237.5 |
| F15 | 428.5 | 93.1 | -172.4 |
| F16 | 276.6 | 128.4 | -320.7 |
| F17 | 374.5 | -62.9 | -311.6 |
| H18 | 240.6 | -58.8 | 131.0 |
| H19 | 314.1 | -227.9 | 118.6 |
| H20 | 306.4 | -216.3 | -123.7 |
| H21 | 136.6 | -45.5 | -203.5 |
| H22 | 248.0 | 149.4 | -15.1 |
| H23 | 32.8 | 187.1 | 57.4 |
| H24 | -17.6 | -93.3 | -56.3 |
| H25 | -186.9 | 226.2 | 50.5 |
| H26 | -408.5 | 235.6 | 157.2 |
| H27 | -424.2 | -191.4 | 165.8 |
| H28 | -199.9 | -201.6 | 62.4 |

Relaxed:
| atom | x (pm) | y (pm) | z (pm) |
| --- | --- | --- | --- |
| C1 | 276.2 | -139.9 | 69.1 |
| C2 | 272.3 | -133.1 | -63.6 |
| C3 | 220.1 | -13.8 | -140.2 |
| N4 | 175.5 | 97.8 | -61.9 |
| C5 | 52.0 | 97.0 | 0.3 |
| C6 | -41.1 | 0.6 | -7.7 |
| C7 | -174.4 | 11.2 | 51.7 |
| C8 | -236.1 | 134.1 | 78.5 |
| C9 | -361.5 | 140.4 | 137.5 |
| C10 | -428.1 | 22.7 | 168.8 |
| Cl11 | -585.6 | 30.0 | 240.7 |
| C12 | -370.8 | -100.7 | 141.5 |
| C13 | -245.0 | -105.5 | 83.2 |
| C14 | 325.8 | 36.9 | -237.5 |
| F15 | 428.5 | 93.1 | -172.4 |
| F16 | 276.6 | 128.4 | -320.7 |
| F17 | 374.5 | -62.9 | -311.6 |
| H18 | 240.6 | -58.8 | 131.0 |
| H19 | 314.1 | -227.9 | 118.6 |
| H20 | 306.4 | -216.3 | -123.7 |
| H21 | 136.6 | -45.5 | -203.5 |
| H22 | 248.0 | 149.4 | -15.1 |
| H23 | 32.8 | 187.1 | 57.4 |
| H24 | -17.6 | -93.3 | -56.3 |
| H25 | -186.9 | 226.2 | 50.5 |
| H26 | -408.5 | 235.6 | 157.2 |
| H27 | -424.2 | -191.4 | 165.8 |
| H28 | -199.9 | -201.6 | 62.4 |

**CC#CC[C@@H](O)[C@H](O)C(F)(F)F**

238 zJ higher:
| atom | x (pm) | y (pm) | z (pm) |
| --- | --- | --- | --- |
| C1 | 131.0 | 190.1 | 350.6 |
| C2 | 50.6 | 145.3 | 237.2 |
| C3 | -18.4 | 111.1 | 144.3 |
| C4 | -94.4 | 62.1 | 29.5 |
| C5 | -3.2 | -15.2 | -66.0 |
| O6 | 67.1 | -117.4 | 2.5 |
| C7 | -87.0 | -85.3 | -172.6 |
| O8 | -176.1 | -179.9 | -136.6 |
| C9 | -4.1 | -131.2 | -292.1 |
| F10 | 65.1 | -28.6 | -343.7 |
| F11 | -83.4 | -178.1 | -388.7 |
| F12 | 82.5 | -227.3 | -261.0 |
| H13 | 147.3 | 297.6 | 345.7 |
| H14 | 228.1 | 141.1 | 351.0 |
| H15 | 80.9 | 167.5 | 444.5 |
| H16 | -139.9 | 145.6 | -24.1 |
| H17 | -174.6 | -4.0 | 62.9 |
| H18 | 66.8 | 54.1 | -113.3 |
| H19 | 98.7 | -79.9 | 85.4 |
| H20 | -159.6 | -14.8 | -213.1 |
| H21 | -95.8 | -239.1 | -60.4 |

Relaxed:
| atom | x (pm) | y (pm) | z (pm) |
| --- | --- | --- | --- |
| C1 | 131.0 | 190.1 | 350.6 |
| C2 | 50.6 | 145.3 | 237.2 |
| C3 | -18.4 | 111.1 | 144.3 |
| C4 | -94.4 | 62.1 | 29.5 |
| C5 | -3.2 | -15.2 | -66.0 |
| O6 | 67.1 | -117.4 | 2.5 |
| C7 | -87.0 | -85.3 | -172.6 |
| O8 | -157.5 | -193.6 | -119.0 |
| C9 | -4.1 | -131.2 | -292.1 |
| F10 | 65.1 | -28.6 | -343.7 |
| F11 | -83.4 | -178.1 | -388.7 |
| F12 | 82.5 | -227.3 | -261.0 |
| H13 | 147.3 | 297.6 | 345.7 |
| H14 | 228.1 | 141.1 | 351.0 |
| H15 | 80.9 | 167.5 | 444.5 |
| H16 | -139.9 | 145.6 | -24.1 |
| H17 | -174.6 | -4.0 | 62.9 |
| H18 | 66.8 | 54.1 | -113.3 |
| H19 | 98.7 | -79.9 | 85.4 |
| H20 | -159.6 | -14.8 | -213.1 |
| H21 | -95.8 | -239.1 | -60.4 |

**C=C[C@@H]1C(=O)NC(=O)[C@H]1CO**

107 zJ higher:
| atom | x (pm) | y (pm) | z (pm) |
| --- | --- | --- | --- |
| C1 | -38.8 | 156.4 | 209.0 |
| C2 | 9.6 | 188.8 | 84.4 |
| C3 | 40.5 | 83.6 | -17.2 |
| C4 | -8.3 | 127.4 | -153.3 |
| O5 | -6.2 | 235.2 | -203.0 |
| N6 | -56.2 | 13.0 | -214.2 |
| C7 | -59.1 | -102.3 | -139.3 |
| O8 | -80.8 | -210.4 | -172.4 |
| C9 | -14.7 | -56.2 | 2.2 |
| C10 | 77.2 | -162.2 | 65.7 |
| O11 | 17.7 | -279.9 | 91.3 |
| H12 | -62.8 | 55.3 | 237.5 |
| H13 | -58.6 | 238.4 | 276.6 |
| H14 | 28.0 | 288.5 | 56.1 |
| H15 | 148.0 | 74.8 | -28.1 |
| H16 | -87.7 | 10.6 | -312.6 |
| H17 | -107.9 | -57.3 | 63.2 |
| H18 | 169.8 | -168.2 | -3.9 |
| H19 | 114.9 | -123.2 | 157.0 |
| H20 | -23.6 | -309.4 | -0.6 |

Relaxed:
| atom | x (pm) | y (pm) | z (pm) |
| --- | --- | --- | --- |
| C1 | -40.0 | 158.9 | 208.4 |
| C2 | 9.1 | 185.4 | 87.5 |
| C3 | 40.1 | 83.0 | -17.2 |
| C4 | -9.5 | 125.6 | -155.1 |
| O5 | -4.8 | 235.0 | -204.6 |
| N6 | -58.8 | 11.7 | -217.3 |
| C7 | -58.1 | -100.6 | -137.4 |
| O8 | -86.0 | -212.4 | -174.0 |
| C9 | -15.7 | -58.0 | 1.9 |
| C10 | 80.3 | -159.2 | 63.1 |
| O11 | 18.1 | -283.3 | 85.8 |
| H12 | -62.5 | 58.3 | 241.1 |
| H13 | -58.7 | 238.7 | 278.7 |
| H14 | 30.9 | 287.6 | 59.0 |
| H15 | 149.2 | 77.1 | -28.5 |
| H16 | -89.2 | 10.7 | -313.4 |
| H17 | -106.6 | -55.4 | 62.3 |
| H18 | 167.8 | -169.6 | -2.1 |
| H19 | 115.0 | -122.6 | 159.6 |
| H20 | -21.1 | -310.8 | 2.2 |

**C[S@@](=O)C[C@](N)(C#N)CN**

163 zJ higher:
| atom | x (pm) | y (pm) | z (pm) |
| --- | --- | --- | --- |
| C1 | -290.8 | -145.2 | 55.2 |
| S2 | -193.1 | 14.4 | 62.8 |
| O3 | -181.6 | 31.5 | 207.9 |
| C4 | -38.8 | -49.8 | -3.8 |
| C5 | 72.5 | 52.2 | 17.1 |
| N6 | 120.8 | 55.6 | 157.3 |
| C7 | 27.7 | 181.7 | -34.4 |
| N8 | 6.8 | 289.2 | -67.9 |
| C9 | 186.6 | 13.6 | -75.3 |
| N10 | 156.5 | 17.6 | -208.9 |
| H11 | -291.7 | -168.0 | -58.3 |
| H12 | -229.4 | -220.1 | 116.0 |
| H13 | -385.4 | -134.9 | 98.3 |
| H14 | -59.6 | -70.0 | -111.9 |
| H15 | -15.7 | -134.9 | 47.7 |
| H16 | 40.6 | 72.0 | 214.6 |
| H17 | 179.5 | 131.9 | 165.2 |
| H18 | 272.0 | 71.0 | -43.2 |
| H19 | 217.9 | -88.9 | -35.6 |
| H20 | 157.0 | 107.4 | -250.6 |
| H21 | 232.0 | -28.1 | -270.3 |

Relaxed:
| atom | x (pm) | y (pm) | z (pm) |
| --- | --- | --- | --- |
| C1 | -282.3 | -144.6 | 54.2 |
| S2 | -196.2 | 12.1 | 69.3 |
| O3 | -171.9 | 33.9 | 214.4 |
| C4 | -40.6 | -47.1 | -1.0 |
| C5 | 72.6 | 54.3 | 15.4 |
| N6 | 115.6 | 56.3 | 154.0 |
| C7 | 28.9 | 187.6 | -34.0 |
| N8 | 1.9 | 292.8 | -74.1 |
| C9 | 192.1 | 11.4 | -71.3 |
| N10 | 157.6 | 12.6 | -212.5 |
| H11 | -289.5 | -171.7 | -50.9 |
| H12 | -228.4 | -219.9 | 111.2 |
| H13 | -381.6 | -129.8 | 96.0 |
| H14 | -57.1 | -66.7 | -107.0 |
| H15 | -11.8 | -138.2 | 51.7 |
| H16 | 35.3 | 69.0 | 215.0 |
| H17 | 180.5 | 132.2 | 170.1 |
| H18 | 276.5 | 76.0 | -44.9 |
| H19 | 217.5 | -90.0 | -41.1 |
| H20 | 154.5 | 107.3 | -248.1 |
| H21 | 226.8 | -37.4 | -266.4 |